Reaction enthalpies from bond strengths (computed, gas phase, 298.15 K, bond dissociation enthalpies in kJ/mol, machine-learned potential, ±2 kJ/mol)

C=CC(C)OS(C)(=O)=O + methane (C) -> ethane (CC) + C=CCOS(C)(=O)=O
Broken: C-C in C=CC(C)OS(C)(=O)=O 321.8, C-H in methane (C) 438.0
Formed: C-C in ethane (CC) 376.5, C-H in C=CCOS(C)(=O)=O 355.2
ΔH = 759.8 - 731.7 = 28.1 kJ/mol